## Tautomers (calculated, gas phase, 298.15 K, machine-learned potential, ±0.6 kcal/mol)

tautomer A: tautomer B | ΔH (A to B) (kcal/mol) | ΔG (A to B) (kcal/mol) | B at equilibrium (%)
C=C(O)Nc1nc2ccc(Cl)cc2[nH]1: CC(=O)Nc1nc2ccc(Cl)cc2[nH]1 | -25.6 | -25.9 | >99
CC(O)=Nc1nc2cc(Cl)ccc2[nH]1: CC(=O)Nc1nc2ccc(Cl)cc2[nH]1 | -4.3 | -5.0 | >99
CC(=O)N=c1[nH]c2ccc(Cl)cc2[nH]1: CC(=O)Nc1nc2ccc(Cl)cc2[nH]1 | -4.2 | -4.4 | >99
C=C(O)Nc1nc2cc(Cl)ccc2[nH]1: CC(=O)Nc1nc2ccc(Cl)cc2[nH]1 | -25.6 | -25.8 | >99